# Calculated reaction enthalpies from bond strengths (isolated molecules, 298.15 K, bond dissociation enthalpies in kcal/mol, from a machine-learned potential, ±0.4 kcal/mol)

O=CCO[N+](=O)[O-] + hydrogen, [H][H] -> formaldehyde, C=O + methyl nitrate, CO[N+](=O)[O-]; broken C-C in O=CCO[N+](=O)[O-] 80.1, H-H in hydrogen, [H][H] 104.1; formed C-H in formaldehyde, C=O 88.1, C-H in methyl nitrate, CO[N+](=O)[O-] 100.2; ΔH 184.2 - 188.3 = -4.1 kcal/mol

O=C=CC=CCF + water, O -> OC=CCF + ketene, C=C=O; broken C-C in O=C=CC=CCF 107.9, O-H in water, O 118.6; formed C-O in OC=CCF 110.8, C-H in ketene, C=C=O 106.0; ΔH 226.5 - 216.8 = 9.7 kcal/mol